**Molecules in contact, calculated (gas phase, best geometry found, against the relaxed molecules far apart, ±0.004 eV)**

pair,interaction energy (eV)
C#CCCS with N-methylacetamide (CNC(C)=O),-0.235
O=CC1CCC1 with ethylene oxide (C1CO1),-0.248
cyclopropane (C1CC1) with acetic acid (CC(=O)O),-0.194
C#C[C@@H]1CS1 with fluoroform (FC(F)F),-0.192
C=C(O)CS with methanethiol (CS),-0.246
CCC(F)(F)F with chloromethane (CCl),-0.121

23
C#CCCS and CNC(C)=O, interaction energy -0.235 eV
C 2.431 2.195 -0.913
C 1.231 2.121 -1.003
C -0.223 2.047 -1.115
C -0.955 2.856 -0.045
S -0.684 2.256 1.643
H 3.487 2.264 -0.830
H -0.541 1.006 -1.047
H -0.520 2.417 -2.099
H -0.612 3.890 -0.045
H -2.021 2.853 -0.259
H -1.104 1.005 1.400
C 1.274 -1.056 1.268
N 0.567 -2.135 0.604
C -0.679 -1.963 0.116
C -1.308 -3.160 -0.549
O -1.268 -0.893 0.207
H 0.711 -0.707 2.131
H 2.240 -1.428 1.597
H 1.422 -0.212 0.598
H 1.007 -3.028 0.502
H -1.531 -2.905 -1.582
H -2.248 -3.377 -0.049
H -0.675 -4.045 -0.527

21
O=CC1CCC1 and C1CO1, interaction energy -0.248 eV
O 0.314 -0.768 1.756
C 0.466 -1.113 0.605
C -0.403 -0.678 -0.529
C -1.460 -1.720 -1.004
C -2.453 -0.549 -1.174
C -1.554 0.305 -0.253
H 1.259 -1.835 0.341
H 0.231 -0.366 -1.358
H -1.755 -2.377 -0.186
H -1.218 -2.319 -1.878
H -3.481 -0.717 -0.863
H -2.446 -0.174 -2.196
H -1.396 1.347 -0.521
H -1.858 0.241 0.790
C 1.674 1.939 0.730
C 2.830 1.189 1.210
O 2.246 0.892 -0.064
H 0.702 1.708 1.146
H 1.812 2.932 0.325
H 3.814 1.635 1.159
H 2.673 0.428 1.963

17
C1CC1 and CC(=O)O, interaction energy -0.194 eV
C 2.427 1.546 0.769
C 1.253 1.458 -0.158
C 1.889 0.198 0.392
H 3.376 1.841 0.350
H 2.243 1.892 1.774
H 0.287 1.737 0.235
H 1.417 1.695 -1.198
H 1.337 -0.345 1.144
H 2.478 -0.407 -0.280
C -2.932 -1.655 -0.479
C -1.716 -0.889 -0.058
O -1.556 -0.364 1.015
O -0.792 -0.847 -1.035
H -3.646 -1.677 0.336
H -3.374 -1.182 -1.354
H -2.649 -2.666 -0.760
H -0.041 -0.334 -0.693